Conformers (calculated, gas phase, atoms numbered as in the SMILES, hydrogens last, machine-learned potential, ±0.1 kcal/mol)

NCc1cccc(/C=C\CC(F)(F)F)c1

conformer: shape, relative energy (kcal/mol)
1: H16-N1-C2-C3 67°; N1-C2-C3-C4 39°; C6-C7-C8-C9 136°; C8-C9-C10-C11 117°; C9-C10-C11-F12 -63°, 0.00
2: H16-N1-C2-C3 -57°; N1-C2-C3-C4 86°; C6-C7-C8-C9 134°; C8-C9-C10-C11 117°; C9-C10-C11-F12 178°, 0.14
3: H16-N1-C2-C3 -63°; N1-C2-C3-C4 -108°; C6-C7-C8-C9 132°; C8-C9-C10-C11 117°; C9-C10-C11-F12 -62°, 0.16
4: H16-N1-C2-C3 -60°; N1-C2-C3-C4 85°; C6-C7-C8-C9 -47°; C8-C9-C10-C11 117°; C9-C10-C11-F12 -63°, 0.27
5: H16-N1-C2-C3 -58°; N1-C2-C3-C4 -90°; C6-C7-C8-C9 -47°; C8-C9-C10-C11 117°; C9-C10-C11-F12 -62°, 0.29

NCc1cccc(/C=C\CC=O)c1

1: H14-N1-C2-C3 -178°; N1-C2-C3-C4 50°; C6-C7-C8-C9 147°; C8-C9-C10-C11 101°; C9-C10-C11-O12 -119°, 0.00
2: H14-N1-C2-C3 -178°; N1-C2-C3-C4 -75°; C6-C7-C8-C9 142°; C8-C9-C10-C11 -39°; C9-C10-C11-O12 149°, 0.19
3: H14-N1-C2-C3 67°; N1-C2-C3-C4 -150°; C6-C7-C8-C9 -147°; C8-C9-C10-C11 149°; C9-C10-C11-O12 4°, 0.28
4: H14-N1-C2-C3 58°; N1-C2-C3-C4 -90°; C6-C7-C8-C9 -37°; C8-C9-C10-C11 103°; C9-C10-C11-O12 -118°, 0.42
5: H14-N1-C2-C3 59°; N1-C2-C3-C4 84°; C6-C7-C8-C9 135°; C8-C9-C10-C11 104°; C9-C10-C11-O12 -11°, 0.54

NCc1cccc(/C=C/CCc2ccccc2)c1

1: H19-N1-C2-C3 57°; N1-C2-C3-C4 -85°; C6-C7-C8-C9 167°; C8-C9-C10-C11 -117°; C9-C10-C11-C12 -60°, 0.00
2: H19-N1-C2-C3 -57°; N1-C2-C3-C4 94°; C6-C7-C8-C9 -158°; C8-C9-C10-C11 115°; C9-C10-C11-C12 58°, 0.06
3: H19-N1-C2-C3 57°; N1-C2-C3-C4 94°; C6-C7-C8-C9 -8°; C8-C9-C10-C11 108°; C9-C10-C11-C12 -66°, 0.09
4: H19-N1-C2-C3 -65°; N1-C2-C3-C4 -43°; C6-C7-C8-C9 166°; C8-C9-C10-C11 106°; C9-C10-C11-C12 -68°, 0.28

NCc1cccc(/C=C\CCc2ccccc2)c1

1: H19-N1-C2-C3 56°; N1-C2-C3-C4 -103°; C6-C7-C8-C9 131°; C8-C9-C10-C11 121°; C9-C10-C11-C12 -73°, 0.00
2: H19-N1-C2-C3 -178°; N1-C2-C3-C4 40°; C6-C7-C8-C9 55°; C8-C9-C10-C11 100°; C9-C10-C11-C12 -67°, 1.32
3: H19-N1-C2-C3 -56°; N1-C2-C3-C4 94°; C6-C7-C8-C9 83°; C8-C9-C10-C11 112°; C9-C10-C11-C12 -68°, 1.71
4: H19-N1-C2-C3 -58°; N1-C2-C3-C4 -92°; C6-C7-C8-C9 -129°; C8-C9-C10-C11 98°; C9-C10-C11-C12 -67°, 1.90
5: H19-N1-C2-C3 -58°; N1-C2-C3-C4 95°; C6-C7-C8-C9 142°; C8-C9-C10-C11 107°; C9-C10-C11-C12 -180°, 2.50

Nc1cccc(/C=C/CC(F)(F)F)c1

1: H15-N1-C2-C3 -27°; C5-C6-C7-C8 -168°; C7-C8-C9-C10 118°; C8-C9-C10-F11 58°, 0.00
2: H15-N1-C2-C3 -25°; C5-C6-C7-C8 11°; C7-C8-C9-C10 -118°; C8-C9-C10-F11 61°, 0.11
3: H15-N1-C2-C3 156°; C5-C6-C7-C8 -11°; C7-C8-C9-C10 -118°; C8-C9-C10-F11 -178°, 0.16
4: H15-N1-C2-C3 28°; C5-C6-C7-C8 164°; C7-C8-C9-C10 -1°; C8-C9-C10-F11 -179°, 1.95

Nc1cccc(/C=C\CC(F)(F)F)c1

1: H15-N1-C2-C3 27°; C5-C6-C7-C8 135°; C7-C8-C9-C10 117°; C8-C9-C10-F11 -64°, 0.00
2: H15-N1-C2-C3 -27°; C5-C6-C7-C8 -47°; C7-C8-C9-C10 117°; C8-C9-C10-F11 178°, 0.32
3: H15-N1-C2-C3 -156°; C5-C6-C7-C8 47°; C7-C8-C9-C10 -118°; C8-C9-C10-F11 62°, 0.34
4: H15-N1-C2-C3 25°; C5-C6-C7-C8 -140°; C7-C8-C9-C10 136°; C8-C9-C10-F11 -62°, 0.74